Proton affinities of N#CCNC(CN)C(=O)O, computed (isolated molecules, 298.15 K, ±0.02 eV):

ion formed: atom; proton affinity (eV)
N#CCNC(C[NH3+])C(=O)O: N; 9.702
N#CC[NH2+]C(CN)C(=O)O: N; 9.459
[NH+]#CCNC(CN)C(=O)O: N; 8.532